Electron affinities of radicals (computed, gas phase, 298.15 K, ±0.02 eV):

| radical | anion | electron affinity (eV) |
| --- | --- | --- |
| CSC[N]C(=O)NCS | CSC[N-]C(=O)NCS | 2.980 |
| CSCNC(=O)[N]CS | CSCNC(=O)[N-]CS | 3.026 |
| CSCNC(=O)NC[S] | CSCNC(=O)NC[S-] | 2.822 |